# Bond lengths and angles of c1ncc2c(n1)C[C@@H]1CCOC[C@H]1O2 (computed, gas phase, atoms numbered as in the SMILES, hydrogens last)

bond: length (Å)
- C1:N2: 1.335
- N2:C3: 1.329
- C3:C4: 1.390
- C4:C5: 1.394
- C5:N6: 1.337
- C5-C7: 1.500
- C7-C8: 1.521
- C8-C9: 1.523
- C9-C10: 1.519
- C10-O11: 1.419
- O11-C12: 1.411
- C12-C13: 1.516
- C13-O14: 1.428
- N6:C1: 1.329
- C13-C8: 1.519
- O14-C4: 1.359

angle: value (degrees)
- N2-C1-N6: 126.8
- C1-N2-C3: 115.9
- N2-C3-C4: 122.0
- C3-C4-C5: 117.6
- C3-C4-O14: 118.2
- C5-C4-O14: 124.1
- C4-C5-N6: 120.3
- C4-C5-C7: 120.7
- N6-C5-C7: 119.0
- C5-N6-C1: 117.2
- C5-C7-C8: 110.0
- C7-C8-C9: 113.9
- C7-C8-C13: 108.9
- C9-C8-C13: 108.9